Enthalpies of homolysis, computed (gas phase, 298.15 K, ±1.8 kJ/mol)

**CC(=O)NC(F)CCO**

bond: radicals formed | enthalpy of homolysis (kJ/mol)
C-C: [CH3] + O=[C]NC(F)CCO | 372.2
C-N: C[C]=O + [NH]C(F)CCO | 401.9
C-N: CC([NH])=O + OCC[CH]F | 430.7
C-F: CC(=O)N[CH]CCO + [F] | 466.3
C-C: CC(=O)N[CH]F + [CH2]CO | 393.3
C-C: [CH2]C(F)NC(C)=O + [CH2]O | 377.9
C-O: [CH2]CC(F)NC(C)=O + [OH] | 401.9
C-H: [CH2]C(=O)NC(F)CCO + [H] | 412.4
N-H: CC(=O)[N]C(F)CCO + [H] | 467.4
C-H: CC(=O)N[C](F)CCO + [H] | 415.7
C-H: CC(=O)NC(F)[CH]CO + [H] | 427.9
C-H: CC(=O)NC(F)C[CH]O + [H] | 400.4
O-H: CC(=O)NC(F)CC[O] + [H] | 443.2

**CC(=O)NCC(C)F**

C-C: [CH3] + CC(F)CN[C]=O | 371.9
C-N: C[C]=O + CC(F)C[NH] | 407.1
C-N: CC([NH])=O + [CH2]C(C)F | 409.3
C-C: [CH2]NC(C)=O + C[CH]F | 359.7
C-C: CC(=O)NC[CH]F + [CH3] | 393.8
C-F: C[CH]CNC(C)=O + [F] | 486.8
C-H: [CH2]C(=O)NCC(C)F + [H] | 412.0
N-H: CC(=O)[N]CC(C)F + [H] | 456.0
C-H: CC(=O)N[CH]C(C)F + [H] | 393.2
C-H: C[C](F)CNC(C)=O + [H] | 414.5
C-H: [CH2]C(F)CNC(C)=O + [H] | 431.6

**CC(C)C(C)F**

C-C: [CH3] + C[CH]C(C)F | 371.5
C-C: C[CH]C + C[CH]F | 373.8
C-C: CC(C)[CH]F + [CH3] | 385.0
C-F: C[CH]C(C)C + [F] | 482.5
C-H: [CH2]C(C)C(C)F + [H] | 426.3
C-H: C[C](C)C(C)F + [H] | 408.6
C-H: C[C](F)C(C)C + [H] | 411.7
C-H: [CH2]C(F)C(C)C + [H] | 430.6

**CC(C)C(F)CCN**

C-C: [CH3] + C[CH]C(F)CCN | 370.1
C-C: C[CH]C + NCC[CH]F | 375.2
C-F: CC(C)[CH]CCN + [F] | 483.2
C-C: CC(C)[CH]F + [CH2]CN | 383.1
C-C: [CH2]C(F)C(C)C + [CH2]N | 348.2
C-N: [CH2]CC(F)C(C)C + [NH2] | 359.1
C-H: [CH2]C(C)C(F)CCN + [H] | 424.9
C-H: C[C](C)C(F)CCN + [H] | 407.2
C-H: CC(C)[C](F)CCN + [H] | 412.6
C-H: CC(C)C(F)[CH]CN + [H] | 419.4
C-H: CC(C)C(F)C[CH]N + [H] | 385.6
N-H: CC(C)C(F)CC[NH] + [H] | 414.8

**CC(C)F**

C-C: [CH3] + C[CH]F | 384.7
C-F: C[CH]C + [F] | 482.4
C-H: [CH2]C(C)F + [H] | 431.8
C-H: C[C](C)F + [H] | 409.9

**CC(F)B(O)O**

C-C: [CH3] + OB(O)[CH]F | 352.8
C-F: C[CH]B(O)O + [F] | 447.4
C-B: C[CH]F + O[B]O | 424.0
B-O: CC(F)[B]O + [OH] | 631.5
C-H: [CH2]C(F)B(O)O + [H] | 425.5
C-H: C[C](F)B(O)O + [H] | 373.2
O-H: CC(F)B([O])O + [H] | 485.7

**CC(F)C(C)(C)C**

C-C: [CH3] + CC(C)(C)[CH]F | 383.7
C-F: C[CH]C(C)(C)C + [F] | 483.0
C-C: C[CH]F + C[C](C)C | 366.9
C-C: C[C](C)C(C)F + [CH3] | 366.1
C-H: [CH2]C(F)C(C)(C)C + [H] | 428.3
C-H: C[C](F)C(C)(C)C + [H] | 410.9
C-H: [CH2]C(C)(C)C(C)F + [H] | 426.9

**CC(F)C(N)=O**

C-C: [CH3] + NC(=O)[CH]F | 369.2
C-F: C[CH]C(N)=O + [F] | 455.2
C-C: C[CH]F + N[C]=O | 368.3
C-N: CC(F)[C]=O + [NH2] | 426.3
C-H: [CH2]C(F)C(N)=O + [H] | 431.6
C-H: C[C](F)C(N)=O + [H] | 387.0
N-H: CC(F)C([NH])=O + [H] | 485.6